## Reaction enthalpies from bond strengths (computed, isolated molecules, 298.15 K, bond dissociation enthalpies in kJ/mol, ±2 kJ/mol)

CN(C)CCC[N+](=O)[O-] + N (ammonia) → NCC[N+](=O)[O-] + CN(C)C (trimethylamine): ΔH 44.8 kJ/mol
  broken: C-C in CN(C)CCC[N+](=O)[O-] 348.3, N-H in N (ammonia) 448.6
  formed: C-N in NCC[N+](=O)[O-] 365.3, C-H in CN(C)C (trimethylamine) 386.8